Enthalpies of isomers, computed (gas phase, 298.15 K, ±1 kJ/mol):

**C5H6F3NO3**

isomer,relative enthalpy (kJ/mol)
O=C(CC(F)(F)F)O/N=C/CO,0
O=C(CC(F)(F)F)O/N=C\CO,5

**C12H18F2N4**

isomer,relative enthalpy (kJ/mol)
CC(C)[C@@H]1CC[C@@H](C(F)F)NCc2ncnnc21,0
CC(C)[C@@H]1CC[C@H](C(F)F)NCc2ncnnc21,4

**C9H17FN4S**

isomer,relative enthalpy (kJ/mol)
CC[C@@H](F)C(C)(C)[C@](C)(N)c1nnsn1,0
CC[C@@H](F)C(C)(C)[C@@](C)(N)c1nnsn1,3